Conformers of O=C(O)C[C@@H](CCCl)C(=O)O (computed, gas phase, atoms numbered as in the SMILES, hydrogens last, ±0.1 kcal/mol)

{"conformer": "1", "shape": "O1-C2-O3-H12 -1°; O1-C2-C4-C5 -9°; C2-C4-C5-C6 -68°; C4-C5-C6-C7 -160°; C5-C6-C7-Cl8 64°", "relative_energy_kcal_per_mol": 0.00}
{"conformer": "2", "shape": "O1-C2-O3-H12 1°; O1-C2-C4-C5 -10°; C2-C4-C5-C6 176°; C4-C5-C6-C7 -71°; C5-C6-C7-Cl8 -179°", "relative_energy_kcal_per_mol": 1.19}
{"conformer": "3", "shape": "O1-C2-O3-H12 -2°; O1-C2-C4-C5 117°; C2-C4-C5-C6 174°; C4-C5-C6-C7 -178°; C5-C6-C7-Cl8 62°", "relative_energy_kcal_per_mol": 1.62}
{"conformer": "4", "shape": "O1-C2-O3-H12 1°; O1-C2-C4-C5 10°; C2-C4-C5-C6 73°; C4-C5-C6-C7 -172°; C5-C6-C7-Cl8 -179°", "relative_energy_kcal_per_mol": 1.97}
{"conformer": "5", "shape": "O1-C2-O3-H12 -1°; O1-C2-C4-C5 -6°; C2-C4-C5-C6 -63°; C4-C5-C6-C7 -58°; C5-C6-C7-Cl8 -174°", "relative_energy_kcal_per_mol": 2.43}